Calculated bond lengths and angles (gas phase, atoms numbered as in the SMILES, hydrogens last):

NC(=O)CSSCCCO

bond     length (Å)
N1-C2    1.353
C2=O3    1.221
C2-C4    1.513
C4-S5    1.817
S5-S6    2.033
S6-C7    1.827
C7-C8    1.523
C8-C9    1.518
C9-O10   1.420
N1-H11   1.005
N1-H12   1.005
C4-H13   1.085
C4-H14   1.092
C7-H15   1.086
C7-H16   1.088
C8-H17   1.093
C8-H18   1.092
C9-H19   1.092
C9-H20   1.092
O10-H21  0.965

angle      value (degrees)
N1-C2-O3   122.9
N1-C2-C4   115.9
O3-C2-C4   121.2
C2-C4-S5   113.6
C4-S5-S6   102.7
S5-S6-C7   104.6
S6-C7-C8   110.0
C7-C8-C9   113.0
C8-C9-O10  109.9

NCCSSCC(=O)O

bond    length (Å)
N1-C2   1.469
C2-C3   1.524
C3-S4   1.832
S4-S5   2.029
S5-C6   1.835
C6-C7   1.502
C7=O8   1.211
C7-O9   1.329
N1-H10  1.012
N1-H11  1.015
C2-H12  1.091
C2-H13  1.094
C3-H14  1.089
C3-H15  1.088
C6-H16  1.088
C6-H17  1.085
O9-H18  0.996

angle     value (degrees)
N1-C2-C3  112.6
C2-C3-S4  112.6
C3-S4-S5  104.6
S4-S5-C6  104.9
S5-C6-C7  107.5
C6-C7-O8  123.6
C6-C7-O9  111.8
O8-C7-O9  124.3

NCCSSCC(F)(F)F

bond    length (Å)
N1-C2   1.458
C2-C3   1.515
C3-S4   1.819
S4-S5   2.033
S5-C6   1.810
C6-C7   1.507
C7-F8   1.337
C7-F9   1.340
C7-F10  1.334
N1-H11  1.012
N1-H12  1.010
C2-H13  1.096
C2-H14  1.091
C3-H15  1.086
C3-H16  1.092
C6-H17  1.089
C6-H18  1.087

angle      value (degrees)
N1-C2-C3   110.3
C2-C3-S4   113.3
C3-S4-S5   104.4
S4-S5-C6   104.0
S5-C6-C7   114.8
C6-C7-F8   112.5
C6-C7-F9   110.0
C6-C7-F10  112.2
F8-C7-F9   107.1
F8-C7-F10  107.4
F9-C7-F10  107.4

NCCSSCC1CCC1

bond     length (Å)
N1-C2    1.458
C2-C3    1.515
C3-S4    1.821
S4-S5    2.035
S5-C6    1.818
C6-C7    1.507
C7-C8    1.549
C8-C9    1.544
C9-C10   1.545
C10-C7   1.544
N1-H11   1.011
N1-H12   1.013
C2-H13   1.096
C2-H14   1.091
C3-H15   1.092
C3-H16   1.088
C6-H17   1.094
C6-H18   1.090
C7-H19   1.091
C8-H20   1.091
C8-H21   1.087
C9-H22   1.087
C9-H23   1.089
C10-H24  1.088
C10-H25  1.091

angle      value (degrees)
N1-C2-C3   110.2
C2-C3-S4   113.4
C3-S4-S5   103.8
S4-S5-C6   103.1
S5-C6-C7   114.4
C6-C7-C8   117.9
C6-C7-C10  118.9
C8-C7-C10  88.3
C7-C8-C9   88.2
C8-C9-C10  88.4
C9-C10-C7  88.3

NCCSSCCl

bond    length (Å)
N1-C2   1.460
C2-C3   1.519
C3-S4   1.826
S4-S5   2.028
S5-C6   1.796
C6-Cl7  1.782
N1-H8   1.011
N1-H9   1.014
C2-H10  1.091
C2-H11  1.096
C3-H12  1.089
C3-H13  1.088
C6-H14  1.086
C6-H15  1.087

angle      value (degrees)
N1-C2-C3   110.7
C2-C3-S4   111.8
C3-S4-S5   104.2
S4-S5-C6   104.0
S5-C6-Cl7  114.4

NCCSSCOc1ccccc1

bond     length (Å)
N1-C2    1.453
C2-C3    1.524
C3-S4    1.820
S4-S5    2.033
S5-C6    1.816
C6-O7    1.404
O7-C8    1.369
C8:C9    1.391
C9:C10   1.394
C10:C11  1.387
C11:C12  1.393
C12:C13  1.386
C13:C8   1.394
N1-H14   1.012
N1-H15   1.012
C2-H16   1.091
C2-H17   1.091
C3-H18   1.089
C3-H19   1.093
C6-H20   1.085
C6-H21   1.093
C9-H22   1.079
C10-H23  1.081
C11-H24  1.080
C12-H25  1.081
C13-H26  1.081

angle        value (degrees)
N1-C2-C3     116.0
C2-C3-S4     114.2
C3-S4-S5     103.2
S4-S5-C6     101.7
S5-C6-O7     114.6
C6-O7-C8     118.8
O7-C8-C9     124.8
O7-C8-C13    114.9
C9-C8-C13    120.3
C8-C9-C10    119.1
C9-C10-C11   121.0
C10-C11-C12  119.3
C11-C12-C13  120.4
C12-C13-C8   119.9